## Calculated geometry and vibrations (gas phase, Å, at the energy minimum)

### C[C@@H]([C@@](CCl)(c1nnsn1)S(=O)(=O)c1ccccc1)S(N)(=O)=O, C11H13ClN4O4S3

Vibrational wavenumbers, cm⁻¹: 28, 44, 50, 74, 76, 83, 104, 122, 136, 140, 166, 181, 194, 228, 233, 246, 254, 257, 280, 293, 306, 311, 320, 330, 407, 412, 421, 437, 452, 500, 513, 524, 545, 556, 584, 617, 618, 620, 652, 684, 703, 729, 754, 768, 784, 802, 850, 867, 875, 886, 907, 957, 968, 1001, 1003, 1015, 1019, 1044, 1059, 1088, 1096, 1100, 1109, 1130, 1172, 1178, 1183, 1187, 1199, 1228, 1279, 1300, 1319, 1328, 1336, 1347, 1379, 1382, 1405, 1429, 1471, 1481, 1490, 1496, 1514, 1518, 1577, 1631, 1634, 3065, 3079, 3112, 3146, 3157, 3186, 3190, 3199, 3205, 3212, 3216, 3543, 3664
Zero-point energy: 669.6 kJ/mol
Entropy at 298.15 K (vibrations below 60 cm^-1 counted as 60): 643.5 J/(mol K)
Rotational constants (GHz): 0.341, 0.178, 0.159

36
C11H13ClN4O4S3
H 1.16 -1.33 -3.71
N 2.33 1.71 1.51
H -3.87 0.96 3.06
H -3.16 -0.07 0.91
O -0.50 1.66 -1.74
H 1.48 0.33 -1.91
C -2.67 0.82 1.29
H 3.09 -3.44 -2.41
C 0.26 -0.53 -0.41
H 2.39 -3.63 -0.88
H -1.20 -1.48 0.85
S 2.74 -1.50 -1.44
C -1.42 3.15 2.20
C 0.44 -1.27 -2.89
O 3.54 -1.05 -2.53
N 1.84 1.21 0.43
H -1.04 -2.22 -0.75
O 3.16 -1.31 -0.09
H -0.38 -0.63 -3.21
H -2.75 3.01 3.87
Cl 0.52 -3.04 0.81
O -2.18 -0.15 -1.44
S -1.11 0.66 -0.93
C 0.99 0.16 0.70
C 1.14 -0.68 -1.67
H -0.95 4.06 2.54
H -0.24 3.02 0.40
N 0.80 -0.14 1.97
H 0.06 -2.27 -2.69
C -1.02 2.58 1.00
C -1.64 1.41 0.57
C -2.44 2.56 2.94
N 2.45 -3.08 -1.72
C -0.50 -1.77 0.07
C -3.07 1.40 2.49
S 1.73 0.88 2.81

### C[C@@H]([C@](CCl)(c1nnsn1)S(=O)(=O)c1ccccc1)S(N)(=O)=O, C11H13ClN4O4S3

Vibrational wavenumbers, cm⁻¹: 26, 51, 56, 68, 75, 80, 95, 110, 130, 154, 174, 190, 207, 224, 230, 242, 260, 263, 281, 289, 307, 316, 329, 343, 390, 411, 423, 431, 456, 483, 499, 526, 553, 554, 585, 607, 617, 620, 674, 701, 712, 732, 733, 769, 784, 807, 854, 865, 879, 881, 923, 957, 972, 1000, 1003, 1015, 1018, 1038, 1045, 1087, 1095, 1100, 1101, 1113, 1178, 1179, 1180, 1194, 1198, 1200, 1268, 1285, 1320, 1330, 1346, 1349, 1363, 1377, 1399, 1428, 1469, 1478, 1482, 1499, 1509, 1514, 1572, 1632, 1634, 3078, 3098, 3122, 3164, 3168, 3190, 3198, 3204, 3208, 3211, 3217, 3544, 3677
Zero-point energy: 669.8 kJ/mol
Entropy at 298.15 K (vibrations below 60 cm^-1 counted as 60): 644.6 J/(mol K)
Rotational constants (GHz): 0.314, 0.179, 0.155

36
C11H13ClN4O4S3
C 1.74 -0.03 -2.23
H -1.78 1.47 3.10
O -1.13 0.40 -1.89
H 3.60 0.37 -3.21
C 2.90 -2.45 -1.46
O -2.94 -0.99 2.07
Cl 0.41 -0.15 3.28
H 3.35 -3.39 -1.18
H 4.63 -1.75 -2.51
O -1.29 -1.80 -0.71
H -4.68 -0.18 -0.45
C -0.02 -0.79 1.68
C 3.04 -0.33 -2.61
N -3.72 -0.40 -0.25
C -1.67 2.02 2.17
C 1.60 -2.17 -1.08
N 2.80 1.90 0.49
C 3.62 -1.53 -2.22
S 1.95 3.16 -0.17
H 0.87 -1.29 1.32
C 1.04 -0.95 -1.45
H -0.72 2.54 2.19
H 1.01 -2.88 -0.51
H -0.83 -1.49 1.82
H 1.25 0.89 -2.54
N 1.97 0.95 0.78
N 0.49 2.48 -0.07
H -2.47 2.75 2.10
S -0.61 -0.56 -0.96
H -1.96 1.67 0.06
H -3.40 -1.32 -0.50
C -0.44 0.30 0.68
C 0.68 1.29 0.47
O -4.26 1.06 1.61
C -1.76 1.08 0.96
S -3.27 0.11 1.22

### NC(=O)[C@@H](Br)CC(=O)O, C4H6BrNO3

Vibrational wavenumbers, cm⁻¹: 43, 61, 89, 127, 205, 284, 298, 367, 417, 470, 510, 530, 572, 643, 659, 681, 783, 823, 896, 1004, 1064, 1121, 1169, 1203, 1256, 1296, 1326, 1402, 1429, 1455, 1623, 1762, 1822, 3072, 3121, 3132, 3595, 3726, 3772
Zero-point energy: 286.0 kJ/mol
Entropy at 298.15 K (vibrations below 60 cm^-1 counted as 60): 414.7 J/(mol K)
Rotational constants (GHz): 1.331, 0.972, 0.682

15
C4H6BrNO3
O 0.79 1.92 -0.56
C -0.09 1.47 0.16
H 0.09 -2.66 -2.21
C 0.12 -1.33 -0.92
N -1.30 2.02 0.30
H -1.54 2.75 -0.34
O 0.68 -2.40 -1.50
O -0.92 -0.85 -1.28
Br -1.19 -0.52 2.04
H 1.87 -0.35 -0.26
H 0.96 0.63 1.79
C 0.98 -0.80 0.20
C 0.28 0.26 1.02
H -2.04 1.49 0.73
H 1.31 -1.63 0.82

### CS(=O)(=O)c1ccc(C#N)c(C(F)(F)F)c1, C9H6F3NO2S

Vibrational wavenumbers, cm⁻¹: 27, 38, 67, 112, 118, 120, 158, 206, 233, 247, 282, 294, 324, 332, 379, 413, 434, 485, 511, 515, 549, 569, 600, 638, 642, 682, 757, 765, 780, 862, 870, 946, 976, 978, 999, 1078, 1125, 1150, 1190, 1202, 1215, 1223, 1293, 1311, 1338, 1354, 1390, 1444, 1459, 1461, 1522, 1614, 1650, 2286, 3060, 3165, 3177, 3208, 3220, 3224
Zero-point energy: 372.4 kJ/mol
Entropy at 298.15 K (vibrations below 60 cm^-1 counted as 60): 506.4 J/(mol K)
Rotational constants (GHz): 0.914, 0.293, 0.243

22
C9H6F3NO2S
N -1.62 2.33 3.62
H 2.59 0.32 -2.26
F -3.41 0.09 1.75
H 2.50 -0.28 0.86
C 0.68 -0.62 -0.21
F -3.10 1.85 0.55
F -3.36 -0.06 -0.40
C -2.81 0.55 0.65
H 2.40 -0.97 -3.48
C -1.17 1.68 2.77
O 0.48 -2.46 -2.02
C -0.70 -0.43 -0.28
H 1.38 1.10 2.61
C -1.32 0.33 0.70
C 1.91 -0.41 -2.69
C 1.44 -0.08 0.82
O 2.68 -2.11 -0.90
H 1.00 0.07 -3.07
C 0.81 0.68 1.79
S 1.47 -1.60 -1.46
H -1.27 -0.88 -1.07
C -0.56 0.89 1.74